**Conformers (computed, gas phase, atoms numbered as in the SMILES, hydrogens last, machine-learned potential, ±0.4 kJ/mol)**

C=CCN[C@H](SC)C(=O)O

conformer	shape	energy above the lowest (kJ/mol)
1	C1-C2-C3-N4 122°; C2-C3-N4-C5 179°; C3-N4-C5-S6 -82°; N4-C5-S6-C7 -60°; N4-C5-C8-O9 -21°	0.0
2	C1-C2-C3-N4 -119°; C2-C3-N4-C5 -177°; C3-N4-C5-S6 -163°; N4-C5-S6-C7 169°; N4-C5-C8-O9 -156°; hydrogen bond O10-H···N4 2.00 Å	1.6
3	C1-C2-C3-N4 -122°; C2-C3-N4-C5 -175°; C3-N4-C5-S6 -63°; N4-C5-S6-C7 164°; N4-C5-C8-O9 -148°	2.3
4	C1-C2-C3-N4 -123°; C2-C3-N4-C5 72°; C3-N4-C5-S6 -167°; N4-C5-S6-C7 -55°; N4-C5-C8-O9 33°	2.3
5	C1-C2-C3-N4 7°; C2-C3-N4-C5 -175°; C3-N4-C5-S6 -63°; N4-C5-S6-C7 165°; N4-C5-C8-O9 -148°	3.7

C=CN[C@H](B(O)O)C(=O)O

conformer	shape	energy above the lowest (kJ/mol)
1	C1-C2-N3-C4 14°; C2-N3-C4-B5 -82°; N3-C4-B5-O6 158°; C4-B5-O6-H16 180°; C4-B5-O7-H17 5°	0.0
2	C1-C2-N3-C4 18°; C2-N3-C4-B5 -91°; N3-C4-B5-O6 -179°; C4-B5-O6-H16 7°; C4-B5-O7-H17 -2°	2.1
3	C1-C2-N3-C4 9°; C2-N3-C4-B5 -173°; N3-C4-B5-O6 1°; C4-B5-O6-H16 -179°; C4-B5-O7-H17 3°	6.0
4	C1-C2-N3-C4 -7°; C2-N3-C4-B5 -69°; N3-C4-B5-O6 18°; C4-B5-O6-H16 8°; C4-B5-O7-H17 3°; hydrogen bond O7-H···O9 2.02 Å	10.3
5	C1-C2-N3-C4 12°; C2-N3-C4-B5 -180°; N3-C4-B5-O6 -74°; C4-B5-O6-H16 -8°; C4-B5-O7-H17 -178°	18.2